Conformers (computed, gas phase, atoms numbered as in the SMILES, hydrogens last, ±0.1 kcal/mol)

**COC(=O)C(CCO)(OC)OC**

conformer	shape	energy above the lowest (kcal/mol)
1	C1-O2-C3-O4 -1°; O2-C3-C5-C6 -96°; C3-C5-C6-C7 56°; C5-C6-C7-O8 61°; C6-C7-O8-H20 -58°; hydrogen bond O8-H···O9 2.16 Å	0.00
2	C1-O2-C3-O4 3°; O2-C3-C5-C6 70°; C3-C5-C6-C7 68°; C5-C6-C7-O8 -66°; C6-C7-O8-H20 81°; hydrogen bond O8-H···O4 2.24 Å	0.51
3	C1-O2-C3-O4 -1°; O2-C3-C5-C6 -99°; C3-C5-C6-C7 57°; C5-C6-C7-O8 68°; C6-C7-O8-H20 -44°; hydrogen bond O8-H···O9 2.01 Å	1.08
4	C1-O2-C3-O4 1°; O2-C3-C5-C6 -68°; C3-C5-C6-C7 -56°; C5-C6-C7-O8 -179°; C6-C7-O8-H20 177°	2.33
5	C1-O2-C3-O4 0°; O2-C3-C5-C6 -97°; C3-C5-C6-C7 64°; C5-C6-C7-O8 173°; C6-C7-O8-H20 179°	2.85

**COC(=O)C(CNC(C)=O)(OC)OC**

conformer	shape	energy above the lowest (kcal/mol)
1	C1-O2-C3-O4 7°; O2-C3-C5-C6 80°; C3-C5-C6-N7 62°; C5-C6-N7-C8 -92°; C6-N7-C8-C9 165°	0.00
2	C1-O2-C3-O4 1°; O2-C3-C5-C6 -67°; C3-C5-C6-N7 -158°; C5-C6-N7-C8 -121°; C6-N7-C8-C9 179°	1.58
3	C1-O2-C3-O4 2°; O2-C3-C5-C6 -171°; C3-C5-C6-N7 -63°; C5-C6-N7-C8 -106°; C6-N7-C8-C9 174°; hydrogen bond N7-H···O4 2.26 Å	2.22
4	C1-O2-C3-O4 -7°; O2-C3-C5-C6 -90°; C3-C5-C6-N7 72°; C5-C6-N7-C8 -90°; C6-N7-C8-C9 171°	2.68
5	C1-O2-C3-O4 1°; O2-C3-C5-C6 98°; C3-C5-C6-N7 -61°; C5-C6-N7-C8 159°; C6-N7-C8-C9 175°	2.98